Geometry (calculated, isolated molecules, Å, at the energy minimum)

**CC(=O)Nc1cccc(/C=N/[C@H]2CCCC[C@@H]3CCC[C@H]32)c1, C19H26N2O**

48
CC(=O)Nc1cccc(/C=N/[C@H]2CCCC[C@@H]3CCC[C@H]32)c1
C 1.090 -2.062 2.724
H -0.837 -0.233 2.121
C 0.958 -3.966 1.018
C -1.467 1.900 -1.004
N -0.913 -0.355 -0.376
C -0.851 -2.577 -1.303
H -0.622 -2.714 3.884
H 4.028 5.166 -2.215
C -0.153 2.354 -0.939
C 0.664 -2.495 1.299
O 1.455 6.263 -1.714
H 2.001 -4.180 1.265
C -0.658 -4.069 -1.020
H -1.376 -3.134 1.442
H -3.507 2.435 -1.407
C 0.152 3.682 -1.222
H 3.954 4.504 -0.576
H 0.864 -5.487 -0.481
H 3.877 6.260 -0.843
H 1.705 -2.819 3.211
C -2.176 4.109 -1.639
H 0.350 -4.572 1.699
H -2.961 4.799 -1.912
H 2.131 3.319 -0.856
H -1.461 -4.452 -0.385
H -0.627 5.597 -1.797
C -1.355 -1.719 -0.132
N 1.504 4.056 -1.129
C -0.850 -2.198 1.226
C -0.867 4.572 -1.577
H -0.743 -4.603 -1.968
C 0.710 -4.407 -0.422
H 0.103 -2.157 -1.632
H -2.455 -1.760 -0.111
H -0.080 -1.095 4.316
H -1.544 -2.439 -2.135
C -0.213 -1.784 3.482
H 0.623 1.649 -0.664
C -1.133 -1.249 2.391
C -1.794 0.497 -0.708
C -2.485 2.784 -1.356
H 1.472 -3.953 -1.064
H 1.186 -1.881 0.562
H -2.854 0.225 -0.789
H -2.186 -1.231 2.673
C 3.581 5.290 -1.230
H 1.681 -1.147 2.673
C 2.077 5.275 -1.378

Rotational constants (GHz): 0.462, 0.119, 0.111

**CC(=O)Nc1cccc(/C=N\[C@H]2CCCC[C@H]3CCC[C@H]32)c1, C19H26N2O**

48
CC(=O)Nc1cccc(/C=N\[C@H]2CCCC[C@H]3CCC[C@H]32)c1
C 0.576 -0.535 0.229
H -0.212 -2.491 0.529
H -6.077 -0.821 -0.112
H 4.627 -0.158 2.351
C 0.875 1.212 -1.372
C 1.340 -0.569 1.558
H 0.892 -3.651 -1.338
C 2.777 0.920 2.872
H 4.344 -2.214 0.646
H 2.739 0.428 3.848
H 2.863 -1.785 2.439
C 1.417 0.844 2.182
C -0.536 3.230 -1.231
N -4.101 1.027 -1.260
H 2.135 -3.604 0.846
H 3.844 0.695 1.015
H 3.446 -1.196 -0.469
N 1.352 0.203 -0.760
C -4.317 -0.325 -1.199
C -0.471 1.839 -1.288
C -1.771 3.863 -1.152
C 0.211 -1.924 -0.306
O -3.429 -1.153 -1.158
H -4.923 1.605 -1.271
C -2.879 1.721 -1.238
H -1.828 4.940 -1.094
H 3.117 1.943 3.027
C 2.502 -3.078 -0.042
C 3.340 -1.873 0.379
H 1.713 -2.179 -1.818
H 0.376 3.812 -1.240
C 3.661 0.118 1.926
H -1.608 0.011 -1.399
C -5.776 -0.712 -1.153
H -0.596 -1.812 -1.033
H 3.143 -3.785 -0.574
H 1.385 1.590 1.385
C -1.643 1.082 -1.310
H -0.369 -0.028 0.457
C 1.332 -2.727 -0.954
H 0.577 1.044 2.848
H -6.424 0.022 -1.628
H 0.737 -1.206 2.209
C 2.806 -1.105 1.581
H -3.899 3.609 -1.091
H 1.564 1.731 -2.040
H -5.892 -1.674 -1.643
C -2.938 3.115 -1.151

Rotational constants (GHz): 0.439, 0.172, 0.142

**CSN1CCO[C@H](OC(C)=O)C1, C7H13NO3S**

25
CSN1CCO[C@H](OC(C)=O)C1
C -0.568 -0.537 0.413
O 1.119 0.962 -0.412
H -4.047 0.366 2.636
H 1.518 2.609 0.680
H -0.839 2.095 1.056
C -0.090 1.507 1.604
H -3.423 0.128 0.999
C 1.825 -1.310 -2.151
C 1.230 1.577 0.863
H 1.561 -0.913 0.289
H 0.015 1.918 2.606
H 2.496 -2.105 -3.999
H -0.805 -1.589 0.554
S -1.780 -0.205 2.759
H 1.171 -0.921 -4.131
O 2.888 -1.293 -1.598
H 2.012 1.082 1.447
H -3.090 1.646 1.880
H 0.824 -2.547 -3.563
N -0.488 0.107 1.719
O 0.659 -0.924 -1.562
C -3.210 0.569 1.970
C 0.777 -0.390 -0.266
H -1.327 -0.078 -0.235
C 1.570 -1.755 -3.558

Rotational constants (GHz): 1.819, 0.398, 0.360

**C=CC[C@H](C)N=O, C5H9NO**

16
C=CC[C@H](C)N=O
C -1.625 -1.848 -0.124
C -0.210 0.049 -0.933
C 0.404 0.824 1.404
H -2.479 -1.195 -0.001
C -0.460 -1.380 -0.569
O 2.176 2.281 -0.957
H 1.804 0.158 -0.121
H 0.183 -0.158 1.816
H -0.498 1.433 1.460
H -1.134 0.625 -0.856
H -1.755 -2.891 0.123
H 0.129 0.109 -1.970
H 0.378 -2.061 -0.681
C 0.854 0.690 -0.040
N 1.056 2.070 -0.559
H 1.177 1.293 2.010

Rotational constants (GHz): 6.100, 1.399, 1.234

**C=C/N=C/C=C\C(C)=O, C7H9NO**

18
C=C/N=C/C=C\C(C)=O
H -2.535 3.210 -0.685
C 0.349 -0.754 0.250
H 2.466 -1.281 1.434
C -1.550 3.186 -1.153
H -1.479 -1.402 -0.650
C 2.254 -3.383 1.580
H -1.708 3.077 -2.227
H -2.353 0.696 -1.337
C -0.904 -0.508 -0.442
H 3.189 -3.531 2.097
N 0.647 -1.969 0.552
C -0.762 2.013 -0.629
H 1.635 -4.240 1.358
O 0.313 2.165 -0.082
C -1.397 0.684 -0.830
H -1.018 4.108 -0.948
C 1.859 -2.159 1.219
H 0.993 0.088 0.492

Rotational constants (GHz): 5.968, 0.619, 0.563

**N[C@H](C(=O)O)C(=O)OCBr, C4H6BrNO4**

16
N[C@H](C(=O)O)C(=O)OCBr
C 0.374 0.413 -0.151
H 3.113 -0.522 -1.484
C -0.752 -1.338 1.200
H 2.819 0.784 -0.267
C -0.941 -0.309 0.063
H -1.651 1.428 0.826
O 0.229 -2.016 1.308
C 2.467 0.280 -1.158
H -2.518 0.892 -0.449
O 0.639 1.469 0.354
H -1.177 -0.889 -0.828
H -2.409 -0.705 1.719
O 1.192 -0.278 -0.962
Br 2.442 1.601 -2.577
O -1.796 -1.406 2.020
N -2.031 0.597 0.385

Rotational constants (GHz): 2.624, 0.381, 0.352